Calculated bond dissociation enthalpy by substituent (isolated molecules, 298.15 K, ±0.02 eV):

substituent	molecule	product	bond dissociation enthalpy (eV)
H	CN(C)C(=O)CC=O	[CH2]N(C)C(=O)CC=O + [H]	4.022
phenyl	CN(Cc1ccccc1)C(=O)CC=O	[CH2]N(Cc1ccccc1)C(=O)CC=O + [H]	4.044
formyl	CN(CC=O)C(=O)CC=O	[CH2]N(CC=O)C(=O)CC=O + [H]	4.104
cyclopropyl	CN(CC1CC1)C(=O)CC=O	[CH2]N(CC1CC1)C(=O)CC=O + [H]	4.017
methoxymethyl	COCCN(C)C(=O)CC=O	[CH2]N(CCOC)C(=O)CC=O + [H]	4.046

substituent	molecule	product	bond dissociation enthalpy (eV)
trifluoromethoxy	CCC(=O)C(O)OC(F)(F)F	C[CH]C(=O)C(O)OC(F)(F)F + [H]	3.918
allyl	C=CCC(O)C(=O)CC	C=CCC(O)C(=O)[CH]C + [H]	3.940
mercapto	CCC(=O)C(O)S	C[CH]C(=O)C(O)S + [H]	3.931
trimethylsilyl	CCC(=O)C(O)[Si](C)(C)C	C[CH]C(=O)C(O)[Si](C)(C)C + [H]	3.946
H	CCC(=O)CO	C[CH]C(=O)CO + [H]	3.951